**Proton affinities (calculated, isolated molecules, 298.15 K, ±0.5 kcal/mol)**

CSCNCC(C)(C)C:

ion formed: atom; proton affinity (kcal/mol)
CSC[NH2+]CC(C)(C)C: N; 226.0

C[Si](C)(C)c1ccccc1CC(=O)C1(O)CS1:

C[Si](C)(C)c1ccccc1CC(=[OH+])C1(O)CS1: O; 203.3

C#Cc1cnc(C=C)nc1:

C#Cc1cnc(C=C)[nH+]c1: N; 216.5